# Computed geometry (isolated molecules, Å, at the energy minimum)

## COC(=O)c1ccc(-c2ccc([N+](=O)[O-])cc2)s1, C12H9NO4S

Rotational constants (GHz): 1.490, 0.136, 0.126

27
COC(=O)c1ccc(-c2ccc([N+](=O)[O-])cc2)s1
C -3.0790 1.3304 4.6193
O -2.2943 0.9789 3.4732
C -1.2342 0.2022 3.7446
O -0.9424 -0.1841 4.8483
C -0.4717 -0.1181 2.5302
C 0.6626 -0.8871 2.4857
C 1.1717 -1.0177 1.1764
C 0.4197 -0.3438 0.2399
C 0.6568 -0.2551 -1.2025
C 1.3887 -1.2552 -1.8538
C 1.6370 -1.1822 -3.2147
C 1.1353 -0.1019 -3.9245
N 1.3902 -0.0212 -5.3664
O 2.0436 -0.9195 -5.8765
O 0.9339 0.9395 -5.9689
C 0.3996 0.9022 -3.3158
C 0.1672 0.8207 -1.9516
S -0.9203 0.4459 0.9736
H -3.4594 0.4353 5.1034
H -2.4767 1.8924 5.3278
H -3.8913 1.9373 4.2379
H 1.0956 -1.3238 3.3721
H 2.0701 -1.5630 0.9308
H 1.7515 -2.1047 -1.2938
H 2.1984 -1.9455 -3.7294
H 0.0321 1.7275 -3.9043
H -0.3849 1.6106 -1.4609

## C[N@@]1[C@@H]2CCCC[C@]21S(N)(=O)=O, C7H14N2O2S

Rotational constants (GHz): 1.109, 0.881, 0.695

26
C[N@@]1[C@@H]2CCCC[C@]21S(N)(=O)=O
C -0.0087 -2.6961 -0.4295
N 0.6634 -1.4075 -0.4594
C -0.0697 -0.3375 -1.1162
C 0.1189 0.9867 -1.7967
C -1.1301 1.7132 -1.1997
C -1.3588 1.5679 0.3348
C -1.1970 0.1447 0.9576
C 0.1192 -0.3062 0.3549
S 1.5602 0.4343 1.1110
N 2.1242 -0.8901 1.9182
O 2.4967 0.8449 0.1127
O 1.1601 1.3544 2.1321
H 0.2957 -3.2254 0.4709
H 0.3003 -3.2699 -1.3008
H -1.1001 -2.6034 -0.4379
H -1.0853 -0.6832 -1.3287
H 1.0505 1.4699 -1.5223
H 0.0361 0.9468 -2.8824
H -2.0089 1.3260 -1.7223
H -1.0793 2.7782 -1.4268
H -0.6543 2.2168 0.8539
H -2.3552 1.9492 0.5629
H -1.1904 0.2085 2.0441
H -2.0024 -0.5213 0.6471
H 2.5518 -0.5812 2.7812
H 2.7634 -1.4197 1.3413

## C[N@@]1[C@H]2CCCC[C@@]21S(N)(=O)=O, C7H14N2O2S

Rotational constants (GHz): 1.170, 0.925, 0.743

26
C[N@@]1[C@H]2CCCC[C@@]21S(N)(=O)=O
C -2.3568 -0.7623 1.1083
N -1.6812 0.3168 0.3978
C -0.4326 0.9363 0.8269
C 0.8412 0.7636 1.6149
C 1.9079 0.9789 0.4756
C 1.4089 1.5948 -0.8794
C 0.0929 0.9966 -1.5131
C -0.4768 0.1216 -0.4153
S 0.2063 -1.5343 -0.4820
N -0.9995 -2.3344 -1.2718
O 1.3239 -1.5222 -1.3746
O 0.3207 -2.1009 0.8277
H -2.9972 -0.2893 1.8498
H -2.9922 -1.2925 0.4018
H -1.6943 -1.4667 1.6094
H -0.5148 1.9898 0.5756
H 0.9700 -0.2124 2.0700
H 0.9173 1.5269 2.3877
H 2.3587 0.0133 0.2557
H 2.7133 1.6184 0.8366
H 1.2617 2.6668 -0.7408
H 2.2289 1.4855 -1.5877
H -0.6196 1.7935 -1.7213
H 0.2979 0.4645 -2.4383
H -1.4335 -3.0266 -0.6786
H -0.6509 -2.7255 -2.1351

## C[N@@]1[C@H]2CCCC[C@]21S(N)(=O)=O, C7H14N2O2S

Rotational constants (GHz): 1.405, 0.683, 0.612

26
C[N@@]1[C@H]2CCCC[C@]21S(N)(=O)=O
C 1.5493 1.5385 -0.6078
N 0.3862 1.3468 0.2414
C -0.8250 0.7031 -0.2677
C -0.9672 0.1328 -1.6640
C -0.0934 -1.0849 -1.9899
C 0.0806 -1.9877 -0.7788
C 0.7887 -1.2472 0.3503
C 0.0435 0.0206 0.7301
S -0.3910 0.0391 2.4565
N -1.1402 1.4612 2.7343
O -1.3582 -0.9887 2.6795
O 0.8420 0.0604 3.1728
H 1.4255 2.4783 -1.1420
H 2.4277 1.6199 0.0290
H 1.7206 0.7466 -1.3371
H -1.7250 1.1907 0.0895
H -0.8126 0.9267 -2.3982
H -2.0134 -0.1660 -1.7541
H -0.5575 -1.6340 -2.8092
H 0.8895 -0.7749 -2.3484
H -0.8961 -2.3246 -0.4227
H 0.6513 -2.8761 -1.0489
H 1.8107 -0.9961 0.0594
H 0.8677 -1.8841 1.2300
H -0.6053 2.2426 2.3776
H -2.0986 1.4570 2.4185

## C=CCNC(=S)NCOC, C6H12N2OS

Rotational constants (GHz): 1.136, 0.790, 0.511

22
C=CCNC(=S)NCOC
C 2.3765 2.7128 -0.7736
C 2.2131 1.4074 -0.9775
C 2.0588 0.4149 0.1296
N 0.7780 -0.2597 0.0058
C 0.4844 -1.3806 0.6948
S 1.5435 -2.1728 1.7027
N -0.7911 -1.8391 0.5090
C -1.6310 -1.4303 -0.5822
O -2.0832 -0.1015 -0.4658
C -2.9470 0.0885 0.6424
H 2.3961 3.1215 0.2282
H 2.5053 3.4011 -1.5960
H 2.1943 1.0134 -1.9873
H 2.8355 -0.3477 0.0872
H 2.1441 0.9066 1.1014
H -0.0003 0.2857 -0.3378
H -0.9969 -2.6881 1.0037
H -2.4740 -2.1234 -0.6206
H -1.0865 -1.4568 -1.5258
H -3.8317 -0.5466 0.5505
H -2.4394 -0.1361 1.5812
H -3.2485 1.1307 0.6301

## c1ccc(CSc2ccccc2)cc1, C13H12S

Rotational constants (GHz): 0.965, 0.504, 0.394

26
c1ccc(CSc2ccccc2)cc1
C -0.4558 -2.0086 -2.4717
C 0.4336 -2.7566 -1.7037
C 0.4767 -2.5876 -0.3268
C -0.3703 -1.6745 0.3035
C -0.2929 -1.4609 1.7827
S 1.1597 -0.4690 2.2806
C 0.8064 1.0104 1.3743
C -0.0532 1.9709 1.9086
C -0.3537 3.1174 1.1827
C 0.2103 3.3146 -0.0742
C 1.0733 2.3627 -0.6051
C 1.3701 1.2104 0.1147
C -1.2541 -0.9280 -0.4718
C -1.2985 -1.0938 -1.8532
H -0.4888 -2.1391 -3.5440
H 1.0915 -3.4708 -2.1788
H 1.1774 -3.1590 0.2686
H -0.1681 -2.4033 2.3155
H -1.1900 -0.9700 2.1565
H -0.4774 1.8135 2.8906
H -1.0215 3.8580 1.5999
H -0.0206 4.2089 -0.6355
H 1.5113 2.5121 -1.5820
H 2.0279 0.4570 -0.2951
H -1.9044 -0.2072 0.0071
H -1.9887 -0.5074 -2.4433